## Calculated bond lengths and angles of CC(=O)[C@@H]1[C@@H]2SCC[C@@H]2CCN1C(=O)N[C@H]1NCCCS1 (isolated molecules, atoms numbered as in the SMILES, hydrogens last)

bond	length (Å)
C1-C2	1.509
C2=O3	1.209
C2-C4	1.534
C4-C5	1.534
C5-S6	1.836
S6-C7	1.825
C7-C8	1.529
C8-C9	1.523
C9-C10	1.523
C10-C11	1.514
C11-N12	1.469
N12-C13	1.386
C13=O14	1.222
C13-N15	1.377
N15-C16	1.440
C16-N17	1.452
N17-C18	1.462
C18-C19	1.518
C19-C20	1.519
C20-S21	1.810
N12-C4	1.459
S21-C16	1.814
C9-C5	1.526

angle	value (degrees)
C1-C2-O3	121.4
C1-C2-C4	120.7
O3-C2-C4	117.5
C2-C4-C5	107.4
C2-C4-N12	115.0
C5-C4-N12	112.0
C4-C5-S6	114.3
C4-C5-C9	114.2
S6-C5-C9	104.8
C5-S6-C7	93.9
S6-C7-C8	106.6
C7-C8-C9	107.1
C8-C9-C10	112.4
C8-C9-C5	105.1